Distorted molecules: calculated positions (Å), displacements from the relaxed shape (Å), forces (eV/Å, ±0.009) and work on the way back, half of force times distance (eV); atoms in the order of the SMILES, hydrogens last

# NC(=O)CC(=O)/C=C\C(F)F

| atom | x (Å) | y (Å) | z (Å) | dx (Å) | dy (Å) | dz (Å) | Fx (eV/Å) | Fy (eV/Å) | Fz (eV/Å) | work (eV) |
| --- | --- | --- | --- | --- | --- | --- | --- | --- | --- | --- |
| N1 | -2.22 | -0.23 | 1.86 | 0.03 | -0.02 | -0.16 | -1.80 | -0.87 | 1.17 | 0.11 |
| C2 | -0.99 | 0.25 | 2.66 | 0.09 | 0.02 | 0.14 | -5.28 | -0.54 | -16.83 | 1.42 |
| O3 | -0.94 | 0.23 | 3.76 | -0.11 | -0.07 | 0.05 | 1.42 | 0.07 | 11.18 | -0.20 |
| C4 | -0.14 | 0.85 | 1.48 | -0.10 | 0.12 | -0.05 | 2.82 | -0.08 | 6.98 | 0.32 |
| C5 | -0.05 | 0.34 | 0.13 | -0.01 | 0.10 | 0.03 | -0.27 | 2.06 | 6.03 | -0.19 |
| O6 | -0.81 | -0.23 | -0.48 | 0.18 | 0.08 | -0.06 | -9.71 | -5.28 | -4.82 | 0.94 |
| C7 | 1.11 | 0.42 | -0.43 | -0.10 | -0.12 | 0.22 | 11.88 | 2.38 | -8.63 | 1.69 |
| C8 | 1.42 | -0.08 | -1.90 | -0.12 | -0.11 | -0.06 | 5.82 | 4.45 | 7.18 | 0.81 |
| C9 | 0.75 | -1.00 | -2.75 | 0.00 | -0.07 | -0.09 | -3.87 | -0.06 | 1.19 | 0.05 |
| F10 | 0.14 | -0.20 | -3.64 | -0.05 | 0.06 | 0.06 | -0.79 | 0.65 | -1.45 | 0.00 |
| F11 | 1.55 | -1.78 | -3.43 | -0.06 | 0.06 | -0.24 | 0.93 | -1.47 | -0.43 | 0.02 |
| H12 | -2.43 | -0.43 | 0.75 | -0.11 | -0.03 | -0.28 | 1.49 | 0.90 | 4.04 | 0.66 |
| H13 | -3.03 | -0.51 | 2.54 | -0.12 | 0.07 | -0.13 | 1.86 | 0.41 | -1.87 | -0.02 |
| H14 | 0.84 | 0.49 | 2.06 | -0.10 | -0.06 | 0.09 | -0.85 | 1.35 | -1.86 | 0.08 |
| H15 | -0.17 | 1.94 | 1.62 | -0.03 | 0.12 | 0.14 | 0.12 | -0.30 | -0.42 | 0.05 |
| H16 | 1.85 | 1.24 | 0.00 | -0.06 | 0.03 | 0.16 | -1.06 | -2.10 | -1.18 | 0.09 |
| H17 | 2.77 | 0.28 | -2.22 | 0.29 | -0.04 | 0.07 | -4.55 | -1.24 | 0.76 | 0.61 |
| H18 | -0.13 | -1.47 | -2.17 | -0.10 | -0.01 | -0.04 | 1.82 | -0.29 | -1.06 | 0.07 |

Sum of the work: 6.51 eV. Energy above the relaxed shape: 7.25 eV

# C[Si](C)(C)COC(=O)Cc1ccccc1

| atom | x (Å) | y (Å) | z (Å) | dx (Å) | dy (Å) | dz (Å) | Fx (eV/Å) | Fy (eV/Å) | Fz (eV/Å) | work (eV) |
| --- | --- | --- | --- | --- | --- | --- | --- | --- | --- | --- |
| C1 | 1.31 | 0.14 | 1.25 | -0.03 | 0.01 | -0.01 | 1.70 | -0.17 | 0.93 | 0.03 |
| Si2 | 1.35 | 1.66 | 0.21 | -0.01 | -0.02 | -0.01 | -0.19 | 1.13 | 0.29 | 0.01 |
| C3 | -0.23 | 2.67 | 0.44 | -0.01 | 0.03 | -0.03 | 0.45 | -1.55 | 1.72 | 0.05 |
| C4 | 2.86 | 2.72 | 0.63 | 0.01 | -0.02 | 0.02 | -1.31 | 0.29 | -1.56 | 0.03 |
| C5 | 1.43 | 1.22 | -1.61 | -0.04 | 0.01 | 0.00 | 0.92 | 0.40 | -0.77 | 0.02 |
| O6 | 0.31 | 0.38 | -2.00 | -0.04 | 0.02 | -0.03 | 1.21 | -1.21 | 0.35 | 0.04 |
| C7 | 0.59 | -0.96 | -1.93 | 0.02 | 0.00 | 0.00 | 0.06 | -0.58 | 0.12 | 0.00 |
| O8 | 1.65 | -1.53 | -1.74 | 0.00 | -0.06 | 0.00 | -0.70 | 1.59 | -0.15 | 0.05 |
| C9 | -0.69 | -1.70 | -2.05 | 0.03 | 0.02 | 0.05 | -1.50 | -0.19 | -1.96 | 0.07 |
| C10 | -1.40 | -1.81 | -0.74 | -0.01 | 0.00 | 0.01 | -0.27 | 1.27 | -0.62 | 0.00 |
| C11 | -1.04 | -2.80 | 0.13 | 0.00 | 0.01 | -0.02 | 0.89 | -2.05 | 1.80 | 0.03 |
| C12 | -1.59 | -2.86 | 1.45 | 0.00 | -0.01 | 0.03 | 0.39 | 1.10 | -2.28 | 0.04 |
| C13 | -2.47 | -1.86 | 1.80 | 0.04 | 0.01 | -0.01 | -0.56 | -1.07 | 1.47 | 0.02 |
| C14 | -2.86 | -0.89 | 0.91 | 0.01 | -0.02 | -0.01 | -1.55 | 2.18 | 0.40 | 0.03 |
| C15 | -2.33 | -0.83 | -0.36 | -0.02 | 0.01 | 0.00 | 0.26 | -0.38 | -0.13 | 0.00 |
| H16 | 0.47 | -0.47 | 1.04 | 0.02 | 0.00 | -0.01 | -0.84 | -0.64 | -0.10 | 0.01 |
| H17 | 1.36 | 0.35 | 2.34 | 0.03 | -0.04 | 0.02 | -0.29 | 0.10 | -0.64 | 0.01 |
| H18 | 2.23 | -0.47 | 1.07 | 0.01 | 0.02 | 0.01 | -0.64 | 0.33 | -0.12 | 0.00 |
| H19 | -0.34 | 2.91 | 1.53 | 0.01 | 0.01 | 0.01 | -0.06 | -0.16 | -0.73 | 0.00 |
| H20 | -1.07 | 2.05 | 0.14 | 0.01 | 0.01 | -0.03 | -0.16 | 0.03 | 0.03 | 0.00 |
| H21 | -0.25 | 3.57 | -0.09 | -0.02 | 0.01 | 0.02 | 0.04 | 1.34 | -0.89 | 0.00 |
| H22 | 2.86 | 3.60 | -0.04 | -0.04 | -0.02 | 0.00 | 0.00 | -0.20 | 0.35 | 0.00 |
| H23 | 2.85 | 3.05 | 1.63 | 0.03 | -0.04 | -0.01 | -0.11 | 0.44 | 1.18 | 0.02 |
| H24 | 3.76 | 2.21 | 0.45 | -0.02 | 0.03 | -0.03 | 1.15 | -0.73 | -0.20 | 0.02 |
| H25 | 2.39 | 0.71 | -1.84 | -0.01 | 0.01 | 0.02 | -0.64 | 0.10 | 0.01 | 0.00 |
| H26 | 1.37 | 2.10 | -2.27 | -0.01 | 0.01 | -0.01 | 0.02 | -0.28 | 0.43 | 0.00 |
| H27 | -0.52 | -2.70 | -2.45 | -0.05 | 0.02 | 0.02 | 0.42 | -0.07 | 0.12 | 0.01 |
| H28 | -1.34 | -1.21 | -2.83 | 0.02 | 0.00 | -0.02 | 0.56 | -0.22 | 0.97 | 0.00 |
| H29 | -0.27 | -3.57 | -0.16 | 0.04 | -0.01 | -0.01 | -0.93 | 0.95 | 0.19 | 0.02 |
| H30 | -1.30 | -3.63 | 2.10 | 0.01 | 0.00 | -0.01 | 0.17 | -0.66 | 0.68 | 0.00 |
| H31 | -2.95 | -1.91 | 2.79 | -0.01 | -0.01 | -0.01 | 0.31 | 0.20 | -0.36 | 0.00 |
| H32 | -3.60 | -0.09 | 1.24 | -0.02 | 0.02 | 0.03 | 1.09 | -1.27 | -0.51 | 0.03 |
| H33 | -2.63 | -0.06 | -1.05 | -0.05 | -0.01 | 0.00 | 0.09 | -0.02 | -0.03 | 0.00 |

Sum of the work: 0.57 eV. Energy above the relaxed shape: 0.58 eV

# O=C1OC[C@H](Br)[C@@H]1S

| atom | x (Å) | y (Å) | z (Å) | dx (Å) | dy (Å) | dz (Å) | Fx (eV/Å) | Fy (eV/Å) | Fz (eV/Å) | work (eV) |
| --- | --- | --- | --- | --- | --- | --- | --- | --- | --- | --- |
| O1 | -0.07 | -1.76 | -1.83 | 0.00 | 0.10 | -0.07 | 0.46 | 0.96 | 0.95 | -0.01 |
| C2 | 0.07 | -0.88 | -1.01 | -0.05 | 0.05 | 0.02 | 0.96 | -1.27 | -2.31 | 0.08 |
| O3 | 1.26 | -0.13 | -0.94 | -0.05 | 0.16 | 0.01 | -0.45 | -3.31 | -1.12 | 0.26 |
| C4 | 1.31 | 0.74 | 0.13 | 0.06 | 0.01 | 0.08 | -7.37 | 0.39 | -4.22 | 0.39 |
| C5 | -0.41 | 0.97 | 0.12 | -0.18 | -0.09 | -0.03 | 4.55 | 0.67 | 3.88 | 0.50 |
| Br6 | -0.68 | 1.93 | 1.79 | -0.01 | -0.03 | -0.01 | -0.71 | -0.05 | 0.06 | 0.00 |
| C7 | -0.98 | -0.41 | -0.08 | -0.10 | -0.11 | -0.01 | 3.25 | 1.35 | 2.85 | 0.25 |
| S8 | -0.91 | -1.40 | 1.51 | -0.01 | -0.10 | 0.06 | -0.13 | 1.76 | -0.55 | 0.10 |
| H9 | 1.80 | 1.53 | -0.23 | -0.05 | -0.04 | 0.05 | 1.45 | 3.27 | -0.79 | 0.12 |
| H10 | 1.69 | 0.41 | 0.97 | 0.05 | 0.07 | -0.02 | 1.65 | -2.26 | 4.53 | 0.08 |
| H11 | -0.61 | 1.67 | -0.63 | -0.08 | -0.06 | 0.01 | -0.48 | 0.73 | -1.27 | 0.01 |
| H12 | -1.89 | -0.14 | -0.44 | -0.02 | 0.11 | 0.07 | -3.06 | -0.89 | -1.43 | 0.07 |
| H13 | -1.03 | -2.50 | 0.84 | -0.02 | -0.04 | 0.04 | -0.13 | -1.34 | -0.59 | -0.02 |

Sum of the work: 1.83 eV. Energy above the relaxed shape: 1.94 eV

# O=[N+]([O-])c1ccc(/N=C/C=C/B(O)O)cc1

| atom | x (Å) | y (Å) | z (Å) | dx (Å) | dy (Å) | dz (Å) | Fx (eV/Å) | Fy (eV/Å) | Fz (eV/Å) | work (eV) |
| --- | --- | --- | --- | --- | --- | --- | --- | --- | --- | --- |
| O1 | -5.46 | 1.49 | -1.39 | 0.00 | 0.01 | -0.01 | 0.39 | -0.45 | -0.37 | 0.00 |
| N2 | -4.81 | 0.66 | -2.06 | 0.00 | -0.02 | -0.02 | 0.29 | 1.17 | 1.51 | 0.03 |
| O3 | -5.26 | 0.01 | -2.95 | 0.00 | -0.01 | 0.02 | -0.53 | -0.83 | -1.17 | 0.01 |
| C4 | -3.41 | 0.48 | -1.70 | -0.01 | -0.02 | -0.01 | 1.03 | 0.53 | 1.13 | 0.02 |
| C5 | -2.60 | -0.40 | -2.42 | 0.04 | 0.00 | 0.01 | -3.83 | 0.44 | -0.95 | 0.08 |
| C6 | -1.33 | -0.56 | -2.12 | -0.03 | 0.01 | -0.02 | 3.76 | -1.35 | 0.16 | 0.06 |
| C7 | -0.75 | 0.09 | -1.05 | 0.00 | -0.05 | -0.02 | -1.18 | 3.10 | 1.93 | 0.10 |
| N8 | 0.59 | -0.01 | -0.76 | -0.02 | 0.06 | -0.02 | 1.47 | -1.04 | 1.15 | 0.06 |
| C9 | 0.97 | -0.16 | 0.49 | 0.02 | 0.02 | 0.00 | -1.74 | 0.24 | -1.39 | 0.02 |
| C10 | 2.35 | -0.35 | 0.84 | 0.00 | 0.00 | -0.02 | 0.33 | 0.16 | 3.22 | 0.03 |
| C11 | 2.77 | -0.43 | 2.16 | 0.02 | 0.02 | 0.02 | -2.74 | 0.26 | -2.68 | 0.05 |
| B12 | 4.19 | -0.60 | 2.59 | -0.05 | 0.02 | 0.00 | 2.80 | -0.42 | 0.08 | 0.07 |
| O13 | 4.48 | -0.55 | 3.91 | -0.02 | -0.01 | -0.01 | 1.71 | -0.09 | 1.04 | 0.02 |
| O14 | 5.29 | -0.82 | 1.77 | 0.01 | 0.01 | 0.03 | -1.36 | -0.02 | -1.88 | 0.04 |
| C15 | -1.55 | 1.09 | -0.30 | -0.02 | 0.04 | 0.02 | 1.71 | -2.06 | -0.98 | 0.07 |
| C16 | -2.85 | 1.22 | -0.62 | 0.02 | -0.02 | 0.03 | -2.18 | 0.24 | -0.87 | 0.04 |
| H17 | -3.08 | -0.92 | -3.23 | 0.01 | 0.03 | 0.01 | 0.12 | -0.14 | -0.16 | 0.00 |
| H18 | -0.66 | -1.24 | -2.67 | 0.01 | 0.00 | -0.01 | -0.61 | 0.39 | 0.21 | 0.00 |
| H19 | 0.16 | -0.16 | 1.26 | -0.06 | 0.01 | -0.04 | 0.85 | -0.14 | -0.18 | 0.02 |
| H20 | 3.06 | -0.37 | 0.06 | 0.01 | 0.00 | 0.03 | 0.53 | -0.03 | -0.98 | 0.01 |
| H21 | 1.99 | -0.38 | 2.91 | 0.01 | 0.02 | 0.01 | 0.09 | 0.01 | 0.01 | 0.00 |
| H22 | 5.46 | -0.65 | 4.10 | 0.03 | 0.00 | -0.02 | -1.97 | 0.19 | -0.52 | 0.02 |
| H23 | 5.02 | -0.89 | 0.80 | -0.01 | 0.01 | -0.02 | 0.66 | 0.13 | 1.90 | 0.02 |
| H24 | -1.08 | 1.67 | 0.49 | 0.01 | 0.03 | 0.01 | -0.05 | -0.06 | -0.12 | 0.00 |
| H25 | -3.54 | 1.91 | -0.12 | -0.05 | -0.03 | 0.00 | 0.42 | -0.23 | -0.11 | 0.01 |

Sum of the work: 0.78 eV. Energy above the relaxed shape: 0.72 eV